# Reaction energies, computed (isolated molecules, 298.15 K, ±0.02 eV)

| reaction | ΔH (eV) | Gibbs energy of reaction (eV) |
| --- | --- | --- |
| C#CCC=CC=N + O ⇌ C#CCC(O)CC=N | -0.458 | 0.058 |
| C#CCC=CC=N + [H][H] ⇌ C=CCC=CC=N | -1.761 | -1.387 |
| C#CCC=CC=N + C ⇌ C#CCC=CC + C=N | 0.468 | 0.389 |
| C#CCC=CC=N + Cl ⇌ C#CCC(Cl)CC=N | -0.556 | -0.080 |
| C#CCC=CC=N + C ⇌ C#CC + CC=CC=N | 0.030 | -0.023 |
| C#CCC=CC=N + C=CC=C ⇌ C#CCC1CC=CCC1C=N | -1.604 | -0.958 |
| C#CCC=CC=N + [H][H] ⇌ C#CCC=CCN | -0.829 | -0.472 |
| C#CCC=CC=N + [H][H] ⇌ C#CCCCC=N | -1.145 | -0.772 |
| C#CN=CC=C + O ⇌ C#CN=CCCO | -0.311 | 0.177 |
| C#CN=CC=C + Cl ⇌ C#CN=CCCCl | -0.477 | -0.039 |
| C#CN=CC=C + Br ⇌ C#CN=CC(C)Br | -0.614 | -0.165 |
| C#CN=CC=C + [H][H] ⇌ C#CN=CCC | -1.185 | -0.822 |
| C#CN=CC=C + Br ⇌ C#CN=CCCBr | -0.531 | -0.093 |
| C#CN=CC=C + C ⇌ C#CN=C + C=CC | 0.520 | 0.435 |
| C#CN=CC=C + C=CC=C ⇌ C#CN=CC1CC=CCC1 | -1.574 | -0.957 |
| C#CN=CC=C + Cl ⇌ C#CN=CC(C)Cl | -0.509 | -0.070 |
| C#CN=CC=CCOC + C ⇌ C#CN=C + CC=CCOC | 0.557 | 0.468 |
| C#CN=CC=CCOC + [H][H] ⇌ C#CN=CCCCOC | -1.109 | -0.721 |
| C#CN=CC=CCOC + Br ⇌ C#CN=CC(Br)CCOC | -0.554 | -0.078 |
| C#CN=CC=CCOC + O ⇌ C#CN=CCC(O)COC | -0.358 | 0.152 |
| C#CN=CC=CCOC + [H][H] ⇌ C=CN=CC=CCOC | -1.985 | -1.599 |
| C#CN=CC=CCOC + [H][H] ⇌ C#CNCC=CCOC | -0.726 | -0.353 |
| C#CN=CC=CCOC + C ⇌ C#CN=CC=CC + COC | 0.168 | 0.104 |
| C#CN=CC=CCOC + C=CC=C ⇌ C#CN=CC1CC=CCC1COC | -1.567 | -0.929 |
| C=C(C)C=CC=N + C=CC=C ⇌ CC1(C=CC=N)CC=CCC1 | -1.532 | -0.880 |
| C=C(C)C=CC=N + BrBr ⇌ CC(Br)(C=CC=N)CBr | -1.037 | -0.538 |
| C=C(C)C=CC=N + [H][H] ⇌ CC(C)C=CC=N | -1.094 | -0.735 |
| C=C(C)C=CC=N + C=CC=C ⇌ C=C(C)C1CC=CCC1C=N | -1.372 | -0.742 |
| C=C(C)C=CC=N + Br ⇌ CC(C)(Br)C=CC=N | -0.649 | -0.175 |
| C=C(C)C=CC=N + Br ⇌ CC(C=CC=N)CBr | -0.496 | -0.042 |
| C=C(C)C=CC=N + [H][H] ⇌ C=C(C)CCC=N | -0.948 | -0.585 |
| C=C(C)C=CC=N + Cl ⇌ CC(C=CC=N)CCl | -0.362 | 0.079 |
| C=C(C)C=CC=NSC + C ⇌ C=CC=CC=NSC + CC | 0.258 | 0.213 |
| C=C(C)C=CC=NSC + O ⇌ CSN=CC=CC(C)CO | -0.079 | 0.381 |
| C=C(C)C=CC=NSC + O ⇌ C=C(C)CC(O)C=NSC | -0.076 | 0.417 |
| C=C(C)C=CC=NSC + BrBr ⇌ CSN=CC=CC(C)(Br)CBr | -1.041 | -0.530 |
| C=C(C)C=CC=NSC + C=CC=C ⇌ CSN=CC=CC1(C)CC=CCC1 | -1.486 | -0.828 |
| C=C(C)C=CC=NSC + [H][H] ⇌ CSN=CC=CC(C)C | -1.045 | -0.685 |
| C=C(C)C=CC=NSC + BrBr ⇌ C=C(C)C(Br)C(Br)C=NSC | -0.852 | -0.353 |
| C=C(C)C=CC=NSC + [H][H] ⇌ C=C(C)C=CCNSC | -0.624 | -0.244 |
| C=CC=CC=NC=O + C=CC=C ⇌ O=CN=CC=CC1CC=CCC1 | -1.550 | -0.923 |
| C=CC=CC=NC=O + C ⇌ C=CC=C + CC=NC=O | 0.430 | 0.353 |
| C=CC=CC=NC=O + BrBr ⇌ C=CC(Br)C(Br)C=NC=O | -0.756 | -0.279 |
| C=CC=CC=NC=O + Cl ⇌ CC(Cl)C=CC=NC=O | -0.509 | -0.060 |
| C=CC=CC=NC=O + Br ⇌ CC(Br)C=CC=NC=O | -0.610 | -0.155 |
| C=CC=CC=NC=O + OO ⇌ C=CC=CC=NC(=O)O + O | -3.584 | -3.515 |
| C=CC=CC=NC=O + Br ⇌ O=CN=CC=CCCBr | -0.524 | -0.068 |
| C=CC=CC=NC=O + [H][H] ⇌ C=CC=CCNC=O | -1.274 | -0.902 |
| C=CC=CC=NCCO + Cl ⇌ OCCN=CC=CCCCl | -0.427 | 0.014 |
| C=CC=CC=NCCO + O ⇌ C=CC(O)CC=NCCO | -0.089 | 0.389 |
| C=CC=CC=NCCO + ClCl ⇌ C=CC=CC=NCC(O)Cl + Cl | -1.418 | -1.375 |
| C=CC=CC=NCCO + Br ⇌ C=CCC(Br)C=NCCO | -0.345 | 0.106 |
| C=CC=CC=NCCO + C=C ⇌ OCCN=CC1C=CCCC1 | -1.528 | -0.926 |
| C=CC=CC=NCCO + BrBr ⇌ OCCN=CC=CC(Br)CBr | -0.998 | -0.496 |
| C=CC=CC=NCCO + C=CC=C ⇌ OCCN=CC=CC1CC=CCC1 | -1.525 | -0.884 |
| C=CC=CC=NCCO ⇌ C=CC=CC=NCC=O + [H][H] | 0.866 | 0.467 |
| C=CC=CC=NN(C)C + C ⇌ C=CC=C + CC=NN(C)C | 0.514 | 0.421 |
| C=CC=CC=NN(C)C + Br ⇌ CC(Br)C=CC=NN(C)C | -0.643 | -0.181 |
| C=CC=CC=NN(C)C + ClCl ⇌ C=CC=CC=NN(C)CCl + Cl | -1.302 | -1.274 |
| C=CC=CC=NN(C)C + C ⇌ C=CC=CC + C=NN(C)C | 0.483 | 0.397 |
| C=CC=CC=NN(C)C + O ⇌ C=CCC(O)C=NN(C)C | -0.117 | 0.375 |
| C=CC=CC=NN(C)C + O ⇌ C=CC(O)CC=NN(C)C | -0.124 | 0.385 |
| C=CC=CC=NN(C)C + C=C ⇌ CN(C)N=CC1C=CCCC1 | -1.477 | -0.872 |
| C=CC=CC=NN(C)C + C=CC=C ⇌ C=CC1CC=CCC1C=NN(C)C | -1.308 | -0.666 |
| C=CC=NBr + Cl ⇌ ClCCC=NBr | -0.507 | -0.065 |
| C=CC=NBr + BrBr ⇌ BrCC(Br)C=NBr | -0.998 | -0.521 |
| C=CC=NBr + Cl ⇌ CC(Cl)C=NBr | -0.545 | -0.101 |
| C=CC=NBr + C ⇌ C=C + CC=NBr | 0.330 | 0.261 |
| C=CC=NBr + Br ⇌ CC(Br)C=NBr | -0.584 | -0.123 |
| C=CC=NBr + C ⇌ C=CC + C=NBr | 0.451 | 0.367 |
| C=CC=NBr + O ⇌ OCCC=NBr | -0.264 | 0.188 |
| C=CC=NBr + O ⇌ CC(O)C=NBr | -0.407 | 0.069 |
| C=CC=NC#N + O ⇌ C=CC=NC(N)=O | -1.210 | -0.742 |
| C=CC=NC#N + [H][H] ⇌ CCC=NC#N | -1.211 | -0.848 |
| C=CC=NC#N + Br ⇌ CC(Br)C=NC#N | -0.586 | -0.137 |
| C=CC=NC#N + C ⇌ C=CC + C=NC#N | 0.547 | 0.462 |
| C=CC=NC#N + Cl ⇌ CC(Cl)C=NC#N | -0.477 | -0.039 |
| C=CC=NC#N + C ⇌ C=C + CC=NC#N | 0.321 | 0.270 |
| C=CC=NC#N + [H][H] ⇌ C=CCNC#N | -0.848 | -0.500 |
| C=CC=NC#N + O ⇌ CC(O)C=NC#N | -0.379 | 0.095 |
| C=CC=NC(=C)C + [H][H] ⇌ C=C(C)N=CCC | -1.196 | -0.835 |
| C=CC=NC(=C)C + BrBr ⇌ C=C(C)N=CC(Br)CBr | -1.076 | -0.597 |
| C=CC=NC(=C)C + O ⇌ C=CC=NC(C)CO | -0.276 | 0.210 |
| C=CC=NC(=C)C + ClCl ⇌ C=CC=NC(=C)CCl + Cl | -1.176 | -1.156 |
| C=CC=NC(=C)C + Cl ⇌ C=CC=NC(C)CCl | -0.505 | -0.044 |
| C=CC=NC(=C)C + C=CC=C ⇌ C=C(C)N=CC1CC=CCC1 | -1.581 | -0.958 |
| C=CC=NC(=C)C + Br ⇌ C=CC=NC(C)(C)Br | -0.830 | -0.354 |
| C=CC=NC(=C)C + C=CC=C ⇌ C=CC=NC1(C)CC=CCC1 | -1.533 | -0.882 |
| C=CC=NC(=O)OC + O ⇌ C=CC=NC(=O)O + CO | 0.222 | 0.166 |
| C=CC=NC(=O)OC + BrBr ⇌ COC(=O)N=CC(Br)CBr | -1.015 | -0.528 |
| C=CC=NC(=O)OC + [H][H] ⇌ C=CCNC(=O)OC | -1.243 | -0.887 |
| C=CC=NC(=O)OC + Cl ⇌ COC(=O)N=CC(C)Cl | -0.533 | -0.089 |
| C=CC=NC(=O)OC + Br ⇌ COC(=O)N=CCCBr | -0.598 | -0.155 |
| C=CC=NC(=O)OC + ClCl ⇌ C=CC=NC(=O)OCCl + Cl | -1.229 | -1.202 |
| C=CC=NC(=O)OC + [H][H] ⇌ CCC=NC(=O)OC | -1.208 | -0.844 |